Reaction enthalpies from bond strengths (calculated, isolated molecules, 298.15 K, bond dissociation enthalpies in kcal/mol, from a machine-learned potential, ±0.5 kcal/mol)

NC(=O)C1CN(N)CCO1 + hydrogen bromide (Br) -> NN1CCOC(Br)C1 + formamide (NC=O): ΔH 10.8 kcal/mol
  broken: C-C in NC(=O)C1CN(N)CCO1 87.1, Br-H in hydrogen bromide (Br) 87.2
  formed: C-Br in NN1CCOC(Br)C1 69.7, C-H in formamide (NC=O) 93.8